# Geometry (calculated, gas phase, Å, at the energy minimum)

## CS[C@@H]1C[C@@H](C(C)(C)C)CC[C@@H]1S, C11H22S2

Rotational constants (GHz): 1.032, 0.372, 0.313

35
CS[C@@H]1C[C@@H](C(C)(C)C)CC[C@@H]1S C11H22S2
H -0.302 2.455 -3.126
C 0.825 -1.581 0.546
H -2.383 2.366 -0.938
H -0.552 -2.735 -0.590
S -0.588 -3.823 1.465
H 1.794 0.101 -0.354
H -1.300 1.042 -2.803
H 1.035 3.554 -1.290
H 1.914 2.038 -1.162
C 2.458 -2.144 2.722
C -0.502 -2.336 0.429
C -0.263 1.841 -1.058
H -2.492 0.434 -0.101
C -0.325 0.562 -0.185
C 1.049 2.584 -0.790
H 2.734 -1.900 3.746
H 1.644 -2.261 0.308
C 0.834 -0.405 -0.434
H 1.188 2.756 0.279
H 0.755 -0.811 -1.448
H -2.612 -1.963 0.522
H -1.403 2.988 0.395
H -1.662 -1.053 1.685
C -1.640 -0.213 -0.306
C -1.410 2.780 -0.676
C -1.686 -1.404 0.649
H -1.754 -0.577 -1.331
C -0.358 1.529 -2.551
H -1.304 3.729 -1.204
H 0.459 0.888 -2.883
H -0.242 0.908 0.854
H -0.501 -3.164 2.629
S 1.159 -0.989 2.242
H 3.330 -2.026 2.083
H 2.099 -3.169 2.677

## CS[C@@H]1C[C@H](C(C)C)CC[C@@H]1Cl, C10H19ClS

Rotational constants (GHz): 1.101, 0.433, 0.357

31
CS[C@@H]1C[C@H](C(C)C)CC[C@@H]1Cl C10H19ClS
H -0.406 1.145 -2.186
H -2.288 -2.181 1.261
C 1.007 1.775 -0.735
H 0.960 2.806 -1.076
H -0.112 -3.243 -1.681
C 0.525 4.227 1.180
H -0.928 -1.953 2.362
C -0.365 -2.295 0.275
H -1.790 -2.971 -1.206
H 1.556 -0.959 -1.165
H 0.605 4.936 2.000
H -0.899 1.864 0.144
H 1.380 4.358 0.520
H 0.201 -1.228 -2.250
H 1.065 -0.167 1.282
H -1.388 -0.576 -0.484
C -0.799 -3.246 -0.838
S 0.508 2.587 1.919
C 0.069 0.117 0.928
H -0.611 0.042 1.776
C 0.105 1.573 0.477
H -0.856 -4.268 -0.464
Cl 2.735 1.509 -0.325
H -0.401 4.421 0.640
H 1.267 0.959 -2.700
C 0.590 0.833 -1.855
H -1.307 -3.558 1.757
C -0.359 -0.832 -0.195
C 0.544 -0.623 -1.412
C -1.269 -2.502 1.488
H 0.662 -2.548 0.563

## CS[C@@H]1C[C@@H](C)CC[C@@H]1N(C)C, C10H21NS

Rotational constants (GHz): 1.096, 0.629, 0.475

33
CS[C@@H]1C[C@@H](C)CC[C@@H]1N(C)C C10H21NS
H 0.339 1.424 -1.265
H -0.842 -0.493 -2.210
H -1.835 -2.532 0.750
H -2.769 -2.126 -2.210
H 3.204 0.239 -0.821
H 3.374 -0.036 2.064
H -1.947 0.843 -1.891
C -0.230 0.779 -0.596
H -3.897 -0.811 -1.876
H -0.539 -0.667 1.749
C -2.167 -0.857 -0.569
C -3.232 -1.540 -1.413
H -0.816 -2.510 -0.679
C 2.740 0.975 -0.145
C 0.226 3.163 0.806
S -1.031 1.888 0.607
H 2.254 1.734 -0.753
C -1.321 0.088 -1.414
H 1.111 -0.869 -0.796
H 1.904 -0.922 2.441
C 2.529 -0.566 1.628
H 3.530 1.463 0.423
N 1.798 0.357 0.774
H -3.838 -2.217 -0.810
C 0.695 -0.274 0.043
H 2.922 -1.436 1.076
H -2.663 -0.271 0.211
H -0.224 3.946 1.411
C -1.252 -1.875 0.101
H 0.507 -2.014 1.306
H 1.100 2.761 1.309
C -0.128 -1.226 0.905
H 0.500 3.584 -0.160

## CS[C@@H]1C[C@@H](C)CC[C@H]1N(C)C, C10H21NS

Rotational constants (GHz): 0.806, 0.776, 0.493

33
CS[C@@H]1C[C@@H](C)CC[C@H]1N(C)C C10H21NS
N -0.863 -0.602 1.362
S -0.511 0.649 -2.522
H -2.317 0.923 1.264
H 0.614 2.512 -0.644
C 0.773 -1.369 -0.348
H -1.326 -2.676 1.566
H -1.043 -1.776 3.067
H -2.867 1.157 -2.445
H 3.121 2.674 -0.240
H 2.136 0.747 -1.468
C 3.091 1.679 0.203
H 0.468 1.665 0.900
C 1.967 0.844 -0.389
H 0.319 -2.205 2.044
H -1.364 -1.296 -0.566
H 2.880 -1.069 0.006
H 0.878 -1.449 -1.431
C 0.618 1.527 -0.174
C -0.558 0.709 -0.703
H -1.483 1.235 -0.476
H -2.409 -0.121 2.670
C -2.257 0.349 -2.846
H 2.951 1.794 1.280
H 4.060 1.206 0.040
H 0.779 -2.388 0.036
H 1.843 -0.472 1.299
C -0.573 -0.699 -0.077
C -0.719 -1.884 2.034
C -2.209 -0.105 1.600
H -2.582 -0.602 -2.428
C 1.936 -0.559 0.212
H -2.976 -0.717 1.098
H -2.378 0.316 -3.926

## CS[C@@H]1C[C@H](C)CC[C@@H]1N(C)C, C10H21NS

Rotational constants (GHz): 0.877, 0.714, 0.477

33
CS[C@@H]1C[C@H](C)CC[C@@H]1N(C)C C10H21NS
H 0.155 4.010 0.410
H -1.456 0.713 -0.311
H -1.728 -1.618 -1.185
H -1.177 -1.799 -2.842
H 2.666 0.005 -0.759
N 0.185 -0.850 -1.592
C -0.564 3.193 0.353
C 1.246 1.570 -0.285
H -1.381 3.411 1.042
C 0.756 -0.906 -0.243
H 0.729 -1.085 -3.583
C -0.940 0.725 0.652
H -0.526 -2.864 -1.579
H 2.243 0.091 0.930
H -2.076 -0.683 3.174
H 1.795 -1.950 -2.461
H 1.204 -1.898 -0.061
C 1.833 0.176 -0.079
C 0.090 1.858 0.673
H 0.502 1.905 1.689
H -2.331 -2.422 3.373
C -1.645 -1.666 2.997
H -0.696 -1.755 3.524
C -0.861 -1.839 -1.801
H 0.879 1.655 -1.311
H -0.974 3.176 -0.658
C 1.211 -1.028 -2.609
S -1.430 -1.980 1.237
H 0.331 -0.565 1.789
H -1.692 0.900 1.424
C -0.266 -0.623 0.874
H 1.895 -0.184 -2.629
H 2.024 2.325 -0.153

## CS[C@@H]1C[C@@H](CO)CC[C@@H]1NC(C)=O, C10H19NO2S

Rotational constants (GHz): 0.903, 0.363, 0.281

33
CS[C@@H]1C[C@@H](CO)CC[C@@H]1NC(C)=O C10H19NO2S
C 2.275 1.588 -1.950
H 0.498 -1.495 -1.213
H -2.101 0.052 -1.668
H -1.589 0.023 2.059
C -1.365 0.170 1.002
C -1.877 -1.012 0.187
H -3.909 -0.308 0.116
H 0.158 -0.405 -2.556
H -1.903 1.072 0.687
C 1.175 -0.351 3.224
H -3.725 -2.023 -0.251
S 1.153 -0.917 1.514
H 4.077 1.494 -3.065
H 4.319 1.149 -1.339
H 0.432 1.328 1.321
H 4.013 2.804 -1.896
O 1.509 2.095 -2.753
H 1.770 -1.063 3.791
C 0.128 0.417 0.801
C 3.771 1.756 -2.056
H -0.103 1.478 -1.028
H 2.500 0.393 -0.292
C -0.059 -0.600 -1.507
H -3.331 -2.308 1.998
H -1.362 -1.916 0.534
N 1.840 0.857 -0.892
H 1.633 0.633 3.296
C -1.553 -0.819 -1.291
C -3.369 -1.214 0.394
H -1.893 -1.681 -1.868
C 0.434 0.589 -0.686
H 0.170 -0.324 3.637
O -3.715 -1.465 1.749